**Computed bond lengths and angles (isolated molecules, atoms numbered as in the SMILES, hydrogens last)**

CC(C)(C)c1ccnc([C@@](O)(F)N2CCCCC2)c1Cl

bond,length (Å)
C1-C2,1.535
C2-C3,1.535
C2-C4,1.532
C2-C5,1.532
C5:C6,1.398
C6:C7,1.382
C7:N8,1.329
N8:C9,1.330
C9-C10,1.538
C10-O11,1.374
C10-F12,1.386
C10-N13,1.430
N13-C14,1.465
C14-C15,1.520
C15-C16,1.523
C16-C17,1.523
C17-C18,1.520
C9:C19,1.402
C19-Cl20,1.728
C19:C5,1.408
C18-N13,1.461

angle,value (degrees)
C1-C2-C3,111.2
C1-C2-C4,106.6
C1-C2-C5,110.5
C3-C2-C4,106.6
C3-C2-C5,110.5
C4-C2-C5,111.3
C2-C5-C6,119.9
C2-C5-C19,124.9
C6-C5-C19,115.3
C5-C6-C7,121.2
C6-C7-N8,122.6
C7-N8-C9,118.5
N8-C9-C10,113.4
N8-C9-C19,122.4

CC(C)(C)c1ccnc(CC(=O)c2ccc3c[nH]nc3c2)c1

bond,length (Å)
C1-C2,1.526
C2-C3,1.533
C2-C4,1.533
C2-C5,1.522
C5:C6,1.394
C6:C7,1.389
C7:N8,1.334
N8:C9,1.337
C9-C10,1.510
C10-C11,1.520
C11=O12,1.217
C11-C13,1.489
C13:C14,1.434
C14:C15,1.364
C15:C16,1.420
C16:C17,1.390
C17:N18,1.350
N18:N19,1.337
N19:C20,1.346
C20:C21,1.414
C9:C22,1.391
C22:C5,1.395
C21:C13,1.375
C20:C16,1.425

angle,value (degrees)
C1-C2-C3,108.6
C1-C2-C4,108.7
C1-C2-C5,112.0
C3-C2-C4,109.4
C3-C2-C5,109.3
C4-C2-C5,108.9
C2-C5-C6,123.5
C2-C5-C22,120.2
C6-C5-C22,116.3
C5-C6-C7,119.5
C6-C7-N8,124.1
C7-N8-C9,116.7
N8-C9-C10,117.0
N8-C9-C22,123.0

CC(C)(C)c1ccnc(NC[C@@]2(Cl)C[C@H]3CS[C@H]3C2)n1

bond,length (Å)
C1-C2,1.525
C2-C3,1.531
C2-C4,1.531
C2-C5,1.519
C5:C6,1.395
C6:C7,1.385
C7:N8,1.331
N8:C9,1.340
C9-N10,1.363
N10-C11,1.440
C11-C12,1.521
C12-Cl13,1.822
C12-C14,1.523
C14-C15,1.528
C15-C16,1.536
C16-S17,1.834
S17-C18,1.842
C18-C19,1.533
C9:N20,1.340
N20:C5,1.333
C19-C12,1.531
C18-C15,1.551

angle,value (degrees)
C1-C2-C3,109.3
C1-C2-C4,109.3
C1-C2-C5,112.1
C3-C2-C4,109.4
C3-C2-C5,108.4
C4-C2-C5,108.4
C2-C5-C6,123.7
C2-C5-N20,115.6
C6-C5-N20,120.8
C5-C6-C7,116.8
C6-C7-N8,123.6
C7-N8-C9,115.0
N8-C9-N10,118.1
N8-C9-N20,126.5

CC(C)(C)c1ccnc2n[nH]nc12

bond,length (Å)
C1-C2,1.525
C2-C3,1.534
C2-C4,1.534
C2-C5,1.515
C5:C6,1.374
C6:C7,1.427
C7:N8,1.313
N8:C9,1.351
C9:N10,1.348
N10:N11,1.316
N11:N12,1.321
N12:C13,1.350
C13:C5,1.422
C13:C9,1.415

angle,value (degrees)
C1-C2-C3,108.8
C1-C2-C4,108.8
C1-C2-C5,111.6
C3-C2-C4,109.5
C3-C2-C5,109.1
C4-C2-C5,109.0
C2-C5-C6,124.7
C2-C5-C13,122.4
C6-C5-C13,112.9
C5-C6-C7,122.2
C6-C7-N8,125.8
C7-N8-C9,112.8
N8-C9-N10,125.3
N8-C9-C13,125.9